Calculated isomers (gas phase, 298.15 K, ±1 kJ/mol)

C5H9NO3

| isomer | ΔH relative to the lowest isomer listed (kJ/mol) |
| --- | --- |
| CC/C(CC(=O)O)=N\O | 0.4 |
| CC/C(CC(=O)O)=N/O | 0.0 |

C13H15F3N2O2

| isomer | ΔH relative to the lowest isomer listed (kJ/mol) |
| --- | --- |
| C=Cc1[nH]c([C@@H](C=C)O[C@H](C)C(C)=O)nc1C(F)(F)F | 8.1 |
| C=Cc1[nH]c([C@@H](C=C)O[C@@H](C)C(C)=O)nc1C(F)(F)F | 0.0 |